**Calculated conformers (isolated molecules, atoms numbered as in the SMILES, hydrogens last, ±0.4 kJ/mol)**

CC(C)(C)c1cnc(C(C)(C)C)cn1:

conformer	shape	ΔE (kJ/mol)
1	C1-C2-C5-C6 0°; N7-C8-C9-C10 180°	0.00
2	C1-C2-C5-C6 -59°; N7-C8-C9-C10 0°	7.26

CC(C)(C)c1cnc(C(F)(F)F)cn1:

conformer	shape	ΔE (kJ/mol)
1	C1-C2-C5-C6 -2°; N7-C8-C9-F10 60°	0.00
2	C1-C2-C5-C6 179°; N7-C8-C9-F10 61°	2.68

CC(C)(C)c1cnc(C=O)cn1:

conformer	shape	ΔE (kJ/mol)
1	C1-C2-C5-C6 0°; N7-C8-C9-O10 180°	0.00
2	C1-C2-C5-C6 180°; N7-C8-C9-O10 180°	3.39
3	C1-C2-C5-C6 1°; N7-C8-C9-O10 0°	15.94

CC(C)(C)c1cnc(CN)cn1:

conformer	shape	ΔE (kJ/mol)
1	C1-C2-C5-C6 0°; N7-C8-C9-N10 0°; C8-C9-N10-H25 57°	0.00
2	C1-C2-C5-C6 0°; N7-C8-C9-N10 -103°; C8-C9-N10-H25 -179°	1.12
3	C1-C2-C5-C6 180°; N7-C8-C9-N10 -1°; C8-C9-N10-H25 57°	4.21
4	C1-C2-C5-C6 -179°; N7-C8-C9-N10 -105°; C8-C9-N10-H25 -178°	5.16
5	C1-C2-C5-C6 -2°; N7-C8-C9-N10 -88°; C8-C9-N10-H25 -67°	7.67

CC(C)(C)c1cnc(N)cn1:

conformer	shape	ΔE (kJ/mol)
1	C1-C2-C5-C6 2°; N7-C8-N9-H22 -18°	0.00
2	C1-C2-C5-C6 -178°; N7-C8-N9-H22 -19°	4.64

CC(C)(C)c1cnc(O)cn1:

conformer	shape	ΔE (kJ/mol)
1	C1-C2-C5-C6 0°; N7-C8-O9-H22 0°	0.00
2	C1-C2-C5-C6 0°; N7-C8-O9-H22 180°	18.63
3	C1-C2-C5-C6 -179°; N7-C8-O9-H22 180°	22.74